One bond to hydrogen stretched or pressed, calculated positions (Å) and forces (eV/Å, ±0.009). Atoms in the order of the SMILES, hydrogens last

molecule                         bond    relaxed length (Å)  length (Å)  force on H, away from its neighbour (eV/Å)  energy above the relaxed shape (eV)
CC(=O)[C@@H]1O[C@H]1c1ccc(F)cc1  C1–H15  1.090               1.308       -3.989                                      0.536
CO/C=C/OC[S@@](C)=O              C8–H19  1.089               1.415       -4.553                                      1.005

CC(=O)[C@@H]1O[C@H]1c1ccc(F)cc1

atom x y z Fx Fy Fz
C1 -1.749 -3.362 0.398 1.319 -1.816 -2.545
C2 -2.184 -2.038 -0.160 0.131 -0.163 -0.179
O3 -3.344 -1.697 -0.236 -0.036 -0.017 0.041
C4 -1.121 -1.104 -0.649 0.018 0.001 0.002
O5 0.190 -1.638 -0.837 -0.017 0.014 0.019
C6 0.001 -0.715 0.229 0.015 0.025 -0.040
C7 0.641 0.616 0.106 0.001 0.012 0.008
C8 1.044 1.106 -1.135 -0.009 -0.020 0.017
C9 1.613 2.367 -1.243 0.007 0.009 -0.028
C10 1.769 3.124 -0.094 0.008 0.011 -0.009
F11 2.317 4.344 -0.195 0.003 0.002 0.000
C12 1.388 2.665 1.152 -0.015 -0.033 0.037
C13 0.824 1.397 1.244 0.001 0.012 -0.004
H14 -0.964 -3.239 1.143 0.102 -0.110 -0.143
H15 -1.239 -4.085 -0.566 -1.554 2.216 2.930
H16 -2.607 -3.865 0.832 0.020 -0.138 -0.125
H17 -1.450 -0.387 -1.393 -0.001 -0.004 0.010
H18 0.040 -1.162 1.217 0.002 -0.012 0.017
H19 0.923 0.488 -2.014 0.000 -0.002 -0.003
H20 1.936 2.764 -2.193 0.000 -0.001 0.009
H21 1.535 3.286 2.023 0.003 0.004 -0.006
H22 0.523 1.017 2.212 0.005 0.008 -0.008

CO/C=C/OC[S@@](C)=O

atom x y z Fx Fy Fz
C1 2.292 -1.471 1.762 -0.017 -0.014 -0.013
O2 2.401 -0.080 2.000 0.001 0.000 0.002
C3 1.452 0.679 1.407 -0.005 0.039 0.003
C4 0.471 0.246 0.612 -0.018 -0.017 -0.017
O5 -0.350 1.204 0.024 0.023 -0.008 -0.006
C6 -1.704 0.864 0.024 -0.015 0.018 0.035
S7 -2.197 -0.315 -1.282 -0.251 0.233 0.020
C8 -1.439 0.577 -2.639 -1.779 3.278 -0.393
O9 -1.403 -1.556 -1.091 0.097 0.016 -0.074
H10 3.110 -1.939 2.298 0.014 -0.006 0.008
H11 1.339 -1.853 2.133 0.006 0.004 -0.003
H12 2.372 -1.689 0.695 0.004 0.005 0.011
H13 1.569 1.731 1.622 0.002 -0.018 -0.002
H14 0.279 -0.776 0.325 0.007 0.012 0.014
H15 -2.010 0.397 0.963 0.008 -0.008 -0.005
H16 -2.284 1.771 -0.149 0.012 -0.024 -0.006
H17 -0.384 0.720 -2.417 -0.058 0.268 -0.017
H18 -1.570 -0.043 -3.521 -0.146 0.216 -0.098
H19 -2.097 1.818 -2.810 2.115 -3.995 0.542